**Calculated proton affinities of CC(=O)ON1CCC([N+](=O)[O-])CC1 (isolated molecules, 298.15 K, machine-learned potential, ±2 kJ/mol)**

{"ion_formed": "CC(=O)O[NH+]1CCC([N+](=O)[O-])CC1", "atom": "N", "proton_affinity_kj_per_mol": 909.8}
{"ion_formed": "CC(=[OH+])ON1CCC([N+](=O)[O-])CC1", "atom": "O", "proton_affinity_kj_per_mol": 863.8}